Reaction enthalpies from bond strengths (computed, gas phase, 298.15 K, bond dissociation enthalpies in kJ/mol, from a machine-learned potential, ±1.9 kJ/mol):

O=CCCCF + BrBr -> O=CBr + FCCCBr
Broken: C-C in O=CCCCF 353.2, Br-Br in BrBr 192.5
Formed: C-Br in O=CBr 283.1, C-Br in FCCCBr 298.9
ΔH = 545.7 - 582.0 = -36.3 kJ/mol